## Conformers (calculated, gas phase, atoms numbered as in the SMILES, hydrogens last, machine-learned potential, ±0.004 eV)

### O=C(O)[C@@H]1C(=O)NC(=O)[C@H]1Br

conformer,shape,ΔE (eV)
1,O1-C2-O3-H12 -170°; O1-C2-C4-C5 138°; hydrogen bond O3-H···O6 1.91 Å,0.000
2,O1-C2-O3-H12 -3°; O1-C2-C4-C5 91°,0.008
3,O1-C2-O3-H12 1°; O1-C2-C4-C5 -118°,0.063

### C=CO[C@@H](/C=C\CC(=O)O)Cc1ccccc1

conformer,shape,ΔE (eV)
1,C1-C2-O3-C4 -1°; C2-O3-C4-C5 158°; O3-C4-C5-C6 -145°; C5-C6-C7-C8 151°; C6-C7-C8-O9 12°,0.000
2,C1-C2-O3-C4 -4°; C2-O3-C4-C5 73°; O3-C4-C5-C6 42°; C5-C6-C7-C8 110°; C6-C7-C8-O9 -19°,0.055
3,C1-C2-O3-C4 160°; C2-O3-C4-C5 163°; O3-C4-C5-C6 -146°; C5-C6-C7-C8 150°; C6-C7-C8-O9 11°,0.057
4,C1-C2-O3-C4 162°; C2-O3-C4-C5 162°; O3-C4-C5-C6 34°; C5-C6-C7-C8 -102°; C6-C7-C8-O9 -108°,0.089

### OCCN1[C@@H](CSc2ncns2)CCC[C@@H]2[C@@H]1CNCN2C(F)F

conformer,shape,ΔE (eV)
1,H25-O1-C2-C3 65°; O1-C2-C3-N4 -63°; C2-C3-N4-C5 -77°; N4-C5-C6-S7 70°; C5-C6-S7-C8 -95°; hydrogen bond O1-H···N9 1.93 Å,0.000
2,H25-O1-C2-C3 -179°; O1-C2-C3-N4 68°; C2-C3-N4-C5 132°; N4-C5-C6-S7 -56°; C5-C6-S7-C8 -72°,0.006
3,H25-O1-C2-C3 -70°; O1-C2-C3-N4 53°; C2-C3-N4-C5 107°; N4-C5-C6-S7 -55°; C5-C6-S7-C8 -171°,0.038
4,H25-O1-C2-C3 174°; O1-C2-C3-N4 -69°; C2-C3-N4-C5 132°; N4-C5-C6-S7 -166°; C5-C6-S7-C8 73°,0.054
5,H25-O1-C2-C3 173°; O1-C2-C3-N4 -69°; C2-C3-N4-C5 132°; N4-C5-C6-S7 -166°; C5-C6-S7-C8 73°,0.090

### OCCN1[C@@H](CSc2ncns2)CCC[C@@H]2[C@H]1CNCN2C(F)F

conformer,shape,ΔE (eV)
1,H25-O1-C2-C3 169°; O1-C2-C3-N4 -89°; C2-C3-N4-C5 -170°; N4-C5-C6-S7 60°; C5-C6-S7-C8 -89°; C15 on C16 axial; N4 on C17 equatorial; C22 on N21 axial,0.000
2,H25-O1-C2-C3 40°; O1-C2-C3-N4 -53°; C2-C3-N4-C5 -82°; N4-C5-C6-S7 -174°; C5-C6-S7-C8 179°; C15 on C16 axial; N4 on C17 equatorial; C22 on N21 axial; hydrogen bond O1-H···N4 2.22 Å,0.003
3,H25-O1-C2-C3 63°; O1-C2-C3-N4 66°; C2-C3-N4-C5 81°; N4-C5-C6-S7 -172°; C5-C6-S7-C8 75°; C15 on C16 axial; N4 on C17 equatorial; C22 on N21 axial,0.012
4,H25-O1-C2-C3 73°; O1-C2-C3-N4 -64°; C2-C3-N4-C5 115°; N4-C5-C6-S7 -59°; C5-C6-S7-C8 -174°,0.036
5,H25-O1-C2-C3 67°; O1-C2-C3-N4 178°; C2-C3-N4-C5 107°; N4-C5-C6-S7 -171°; C5-C6-S7-C8 -96°,0.162

### OCCN1[C@@H](CSc2ncns2)CCC[C@H]2[C@@H]1CNCN2C(F)F

conformer,shape,ΔE (eV)
1,H25-O1-C2-C3 172°; O1-C2-C3-N4 -72°; C2-C3-N4-C5 123°; N4-C5-C6-S7 -173°; C5-C6-S7-C8 73°; C15 on C16 axial; N4 on C17 equatorial; C22 on N21 axial,0.000
2,H25-O1-C2-C3 -32°; O1-C2-C3-N4 51°; C2-C3-N4-C5 -151°; N4-C5-C6-S7 58°; C5-C6-S7-C8 -121°; C15 on C16 axial; N4 on C17 equatorial; C22 on N21 axial; hydrogen bond O1-H···N4 2.17 Å,0.039
3,H25-O1-C2-C3 -25°; O1-C2-C3-N4 -65°; C2-C3-N4-C5 -99°; N4-C5-C6-S7 -39°; C5-C6-S7-C8 -59°; C15 on C16 equatorial; N4 on C17 axial; C22 on N21 equatorial; hydrogen bond O1-H···N19 2.01 Å,0.088
4,H25-O1-C2-C3 54°; O1-C2-C3-N4 -53°; C2-C3-N4-C5 115°; N4-C5-C6-S7 -163°; C5-C6-S7-C8 75°; C15 on C16 equatorial; N4 on C17 axial; C22 on N21 equatorial,0.185
5,H25-O1-C2-C3 180°; O1-C2-C3-N4 -71°; C2-C3-N4-C5 -88°; N4-C5-C6-S7 -51°; C5-C6-S7-C8 -72°; C15 on C16 axial; N4 on C17 equatorial; C22 on N21 axial,0.215

### CSc1nc2ccc(N(C)C)cc2[nH]1

conformer,shape,ΔE (eV)
1,C1-S2-C3-N4 -1°; C7-C8-N9-C10 54°,0.000
2,C1-S2-C3-N4 2°; C7-C8-N9-C10 -165°,0.005